Bonds broken and formed, computed (isolated molecules, 298.15 K, bond dissociation enthalpies in kJ/mol, ±2 kJ/mol):

NC(=O)c1cccc(CCC2CC2)c1 + C → CC(=O)c1cccc(CCC2CC2)c1 + N; broken C-N in NC(=O)c1cccc(CCC2CC2)c1 410, C-H in C 438; formed C-C in CC(=O)c1cccc(CCC2CC2)c1 355, N-H in N 449; ΔH 848 - 804 = 44 kJ/mol

CC(=O)C(O)Cl + Br → CBr + O=CC(O)Cl; broken C-C in CC(=O)C(O)Cl 376, Br-H in Br 365; formed C-Br in CBr 294, C-H in O=CC(O)Cl 391; ΔH 741 - 685 = 56 kJ/mol

COCN=CCC(=O)OC + S → COCN=CCS + COC=O; broken C-C in COCN=CCC(=O)OC 345, S-H in S 380; formed C-S in COCN=CCS 268, C-H in COC=O 416; ΔH 725 - 684 = 41 kJ/mol